Reaction enthalpies from bond strengths (calculated, isolated molecules, 298.15 K, bond dissociation enthalpies in kJ/mol, ±3 kJ/mol):

CC(C)(C)CC=Cc1cccc(C=O)c1 + methane (C) → neopentane (CC(C)(C)C) + CC=Cc1cccc(C=O)c1
Broken: C-C in CC(C)(C)CC=Cc1cccc(C=O)c1 285.5, C-H in methane (C) 438.0
Formed: C-C in neopentane (CC(C)(C)C) 366.4, C-H in CC=Cc1cccc(C=O)c1 347.6
ΔH = 723.5 - 714.0 = 9.5 kJ/mol

CC(=O)NCC#CCC(F)(F)F + water (O) → OC(F)(F)F + CC#CCNC(C)=O
Broken: C-C in CC(=O)NCC#CCC(F)(F)F 367.3, O-H in water (O) 496.4
Formed: C-O in OC(F)(F)F 479.6, C-H in CC#CCNC(C)=O 382.2
ΔH = 863.7 - 861.8 = 1.9 kJ/mol

C=Cc1ccnc(-c2ccccc2)n1 + hydrogen bromide (Br) → C=Cc1ccnc(Br)n1 + benzene (c1ccccc1)
Broken: C-C in C=Cc1ccnc(-c2ccccc2)n1 490.4, Br-H in hydrogen bromide (Br) 364.7
Formed: C-Br in C=Cc1ccnc(Br)n1 325.2, C-H in benzene (c1ccccc1) 471.0
ΔH = 855.1 - 796.2 = 58.9 kJ/mol